Reaction enthalpies from bond strengths (computed, isolated molecules, 298.15 K, bond dissociation enthalpies in kJ/mol, from a machine-learned potential, ±2 kJ/mol)

Cc1ccc(CC(O)(Br)C#N)cc1 + hydrogen chloride (Cl) -> Cc1ccc(Cl)cc1 + CC(O)(Br)C#N
Broken: C-C in Cc1ccc(CC(O)(Br)C#N)cc1 433, Cl-H in hydrogen chloride (Cl) 431
Formed: C-Cl in Cc1ccc(Cl)cc1 407, C-H in CC(O)(Br)C#N 426
ΔH = 864 - 833 = 31 kJ/mol

C#CCc1cccc(P(C)(C)=O)c1 + water (O) -> CP(C)(=O)c1cccc(O)c1 + propyne (C#CC)
Broken: C-C in C#CCc1cccc(P(C)(C)=O)c1 383, O-H in water (O) 496
Formed: C-O in CP(C)(=O)c1cccc(O)c1 470, C-H in propyne (C#CC) 383
ΔH = 879 - 853 = 26 kJ/mol